**Enthalpies of isomers (calculated, gas phase, 298.15 K)**

**C15H15FN4O3S (±1 kcal/mol)**

isomer: relative enthalpy (kcal/mol)
C#C[C@]1(CCc2ccncn2)c2nnoc2CC[C@@]1(F)S(C)(=O)=O: 27.7
O=C(O[C@H](F)C#C[C@H]1c2nn[nH]c2CC[C@H]1CCO)c1ccns1: 0.0

**C11H8ClF3 (±0.7 kcal/mol)**

FC(F)(F)c1ccc(C=C=CCCl)cc1: 15.9
FC(F)(F)c1ccc(C#CCCCl)cc1: 15.8
FC(F)(F)/C=C/C=C/c1ccc(Cl)cc1: 0.0

**C12H13BClN7O3 (±0.3 kcal/mol)**

C#Cc1ncnc(/C=C(/O)c2nc(B(O)O)c(N)n2[C@H](Cl)NC)n1: 7.3
C#Cc1ncnc(/C=C(\O)c2nc(B(O)O)c(N)n2[C@H](Cl)NC)n1: 0.0

**C6H7ClF2 (±0.19 kcal/mol)**

FC(F)[C@H]1C[C@H]1/C=C/Cl: 0.7
FC(F)[C@H]1C[C@@H]1/C=C/Cl: 0.2
FC(F)[C@H]1C[C@H]1/C=C\Cl: 0.1
FC(F)[C@H]1C[C@@H]1/C=C\Cl: 0.0

**C16H18N2O3S2 (±1 kcal/mol)**

CC(=O)CNc1cc(S(C)(=O)=O)ccc1CSc1ccccn1: 24.9
COC(=O)N(C(=O)c1cccc2ncsc12)[C@H]1CCCCCS1: 0.0

**C4H6F3NO2S (±0.2 kcal/mol)**

C[S@](=O)C[C@H](N=O)C(F)(F)F: 0.4
C[S@](=O)C[C@@H](N=O)C(F)(F)F: 0.0

**C14H8Cl2FNO6 (±0.3 kcal/mol)**

O=C(O)c1ccc2c(OC(=O)[C@H]3CO[C@@](F)(Cl)O3)c(Cl)ncc2c1: 0.1
O=C(O)c1ccc2c(OC(=O)[C@H]3CO[C@](F)(Cl)O3)c(Cl)ncc2c1: 0.0

**C15H24 (±0.7 kcal/mol)**

CC(C)(C)C(C)(C)CCc1ccccc1: 0.2
CC(C)(C)CC(C)(C)Cc1ccccc1: 0.0